Computed conformers (isolated molecules, atoms numbered as in the SMILES, hydrogens last, machine-learned potential, ±0.4 kJ/mol)

**CC(=O)[C@H]1NCC[C@@H]1[N+](=O)[O-]**

| conformer | shape | energy above the lowest (kJ/mol) |
| --- | --- | --- |
| 1 | C1-C2-C4-N5 160°; C7-C8-N9-O10 -20°; hydrogen bond N5-H···O3 2.18 Å | 0.0 |
| 2 | C1-C2-C4-N5 175°; C7-C8-N9-O10 -156° | 8.6 |

**CC(=O)[C@H]1NCC[C@H]2C[C@H](O)C[C@@H]([N+](=O)[O-])[C@H]21**

| conformer | shape | energy above the lowest (kJ/mol) |
| --- | --- | --- |
| 1 | C1-C2-C4-N5 22°; C9-C10-O11-H31 170°; C12-C13-N14-O15 -158°; C2 on C4 equatorial; C9 on C8 equatorial; C13 on C17 axial; C7 on C8 axial; O11 on C10 equatorial; N14 on C13 axial; C4 on C17 equatorial; hydrogen bond N5-H···O15 2.17 Å | 0.0 |
| 2 | C1-C2-C4-N5 21°; C9-C10-O11-H31 66°; C12-C13-N14-O15 25°; C2 on C4 equatorial; C9 on C8 equatorial; C13 on C17 axial; C7 on C8 axial; O11 on C10 equatorial; N14 on C13 axial; C4 on C17 equatorial; hydrogen bond N5-H···O16 2.19 Å | 0.8 |
| 3 | C1-C2-C4-N5 22°; C9-C10-O11-H31 -56°; C12-C13-N14-O15 -156°; C2 on C4 equatorial; C9 on C8 equatorial; C13 on C17 axial; C7 on C8 axial; O11 on C10 equatorial; N14 on C13 axial; C4 on C17 equatorial; hydrogen bond N5-H···O15 2.17 Å | 2.6 |
| 4 | C1-C2-C4-N5 24°; C9-C10-O11-H31 171°; C12-C13-N14-O15 -144°; C2 on C4 equatorial; C9 on C8 equatorial; C13 on C17 axial; C7 on C8 axial; O11 on C10 equatorial; N14 on C13 axial; C4 on C17 equatorial | 5.4 |
| 5 | C1-C2-C4-N5 23°; C9-C10-O11-H31 -56°; C12-C13-N14-O15 -143°; C2 on C4 equatorial; C9 on C8 equatorial; C13 on C17 axial; C7 on C8 axial; O11 on C10 equatorial; N14 on C13 axial; C4 on C17 equatorial | 8.0 |

**CC(=O)[C@H]1NCC[C@H]2CCCC[C@@]23CN[C@H]13**

| conformer | shape | energy above the lowest (kJ/mol) |
| --- | --- | --- |
| 1 | C1-C2-C4-N5 155°; C7 on C8 equatorial; C14 on C13 axial; C16 on C13 equatorial | 0.0 |
| 2 | C1-C2-C4-N5 87° | 11.3 |
| 3 | C1-C2-C4-N5 -176° | 12.7 |
| 4 | C1-C2-C4-N5 -45°; C7 on C8 equatorial; C14 on C13 axial; C16 on C13 equatorial | 19.1 |

**CC(=O)[C@H]1NCC[C@@H]2CCCC[C@]23CN[C@H]13**

| conformer | shape | energy above the lowest (kJ/mol) |
| --- | --- | --- |
| 1 | C1-C2-C4-N5 -173°; C7 on C8 equatorial; C14 on C13 axial; C16 on C13 equatorial; hydrogen bond N5-H···O3 2.09 Å | 0.0 |
| 2 | C1-C2-C4-N5 53°; C7 on C8 equatorial; C14 on C13 axial; C16 on C13 equatorial | 0.3 |
| 3 | C1-C2-C4-N5 -172°; C7 on C8 equatorial; C14 on C13 axial; C16 on C13 equatorial | 0.8 |
| 4 | C1-C2-C4-N5 -28°; C7 on C8 equatorial; C14 on C13 axial; C16 on C13 equatorial | 10.0 |

**CC(=O)[C@H]1NCC[C@@H]2CCCC[C@]23CN[C@@H]13**

| conformer | shape | energy above the lowest (kJ/mol) |
| --- | --- | --- |
| 1 | C1-C2-C4-N5 168°; C7 on C8 equatorial; C14 on C13 axial; C16 on C13 equatorial | 0.0 |
| 2 | C1-C2-C4-N5 170° | 3.1 |
| 3 | C1-C2-C4-N5 -171° | 5.1 |
| 4 | C1-C2-C4-N5 165°; C7 on C8 equatorial; C14 on C13 axial; C16 on C13 equatorial | 18.0 |

**CC(=O)[C@H]1NCC[C@H]2CCCCC[C@H]21**

| conformer | shape | energy above the lowest (kJ/mol) |
| --- | --- | --- |
| 1 | C1-C2-C4-N5 -170°; C2 on C4 equatorial; C9 on C8 equatorial; C13 on C14 axial | 0.0 |
| 2 | C1-C2-C4-N5 26°; C2 on C4 equatorial; C9 on C8 equatorial; C13 on C14 axial | 6.8 |
| 3 | C1-C2-C4-N5 -3°; C2 on C4 equatorial; C9 on C8 equatorial; C13 on C14 axial | 7.8 |
| 4 | C1-C2-C4-N5 164°; C2 on C4 equatorial; C9 on C8 equatorial; C13 on C14 axial | 7.9 |
| 5 | C1-C2-C4-N5 -172°; C2 on C4 equatorial; C9 on C8 equatorial; C13 on C14 axial | 8.3 |